## Computed geometry and vibrations of O=C(Oc1nnc(/C=N\O)[nH]1)c1ccc2cccc(B(O)O)c2c1, C14H11BN4O5 (isolated molecules, Å, at the energy minimum)

35
C14H11BN4O5
O -2.176 1.365 0.815
C -1.179 0.722 0.604
O -0.507 0.036 1.575
C -0.952 0.012 2.850
N -0.323 -0.671 3.767
N -1.031 -0.487 4.930
C -2.052 0.297 4.659
C -3.014 0.695 5.664
N -4.039 1.452 5.545
O -4.186 1.924 4.231
N -2.041 0.643 3.338
C -0.531 0.568 -0.713
C -1.124 1.239 -1.809
C -0.565 1.121 -3.049
C 0.599 0.336 -3.253
C 1.173 0.217 -4.541
C 2.298 -0.539 -4.731
C 2.895 -1.200 -3.637
C 2.378 -1.126 -2.358
B 3.113 -1.926 -1.219
O 2.406 -2.471 -0.195
O 4.465 -2.124 -1.236
C 1.196 -0.342 -2.155
C 0.598 -0.201 -0.877
H -2.846 0.299 6.655
H -4.974 2.468 4.294
H -2.689 1.225 2.835
H -2.011 1.832 -1.642
H -1.004 1.628 -3.899
H 0.706 0.733 -5.370
H 2.731 -0.635 -5.716
H 3.774 -1.804 -3.826
H 2.973 -2.924 0.434
H 4.912 -1.648 -1.935
H 1.027 -0.715 -0.033

Frequencies (harmonic, cm-1): 15, 27, 45, 51, 60, 78, 91, 95, 117, 156, 170, 188, 230, 245, 263, 315, 321, 344, 350, 391, 416, 418, 445, 465, 490, 506, 529, 535, 550, 556, 581, 595, 636, 638, 680, 691, 700, 714, 749, 758, 761, 780, 811, 822, 848, 850, 861, 914, 915, 924, 939, 955, 990, 992, 1000, 1029, 1034, 1039, 1048, 1076, 1091, 1146, 1160, 1169, 1177, 1222, 1233, 1289, 1299, 1311, 1344, 1367, 1374, 1404, 1413, 1428, 1449, 1484, 1489, 1501, 1509, 1547, 1580, 1624, 1638, 1667, 1705, 1781, 3158, 3179, 3183, 3202, 3216, 3217, 3246, 3652, 3848, 3849, 3890
Zero-point energy: 158.4 kcal/mol
Entropy at 298.15 K (vibrations below 60 cm^-1 counted as 60): 617.1 J/(mol K)
Rotational constants (GHz): 0.529, 0.107, 0.089